## Computed enthalpies of homolysis (gas phase, 298.15 K, ±0.6 kcal/mol)

### CN(CC(F)F)N=O

{"bond": "C-N", "radicals_formed": "[CH3] + O=N[N]CC(F)F", "enthalpy_of_homolysis_kcal_per_mol": 69.8}
{"bond": "C-N", "radicals_formed": "C[N]N=O + [CH2]C(F)F", "enthalpy_of_homolysis_kcal_per_mol": 69.9}
{"bond": "C-C", "radicals_formed": "[CH2]N(C)N=O + F[CH]F", "enthalpy_of_homolysis_kcal_per_mol": 83.4}
{"bond": "C-F", "radicals_formed": "CN(C[CH]F)N=O + [F]", "enthalpy_of_homolysis_kcal_per_mol": 120.7}
{"bond": "N-N", "radicals_formed": "C[N]CC(F)F + [N]=O", "enthalpy_of_homolysis_kcal_per_mol": 45.2}
{"bond": "C-H", "radicals_formed": "[CH2]N(CC(F)F)N=O + [H]", "enthalpy_of_homolysis_kcal_per_mol": 91.1}
{"bond": "C-H", "radicals_formed": "CN([CH]C(F)F)N=O + [H]", "enthalpy_of_homolysis_kcal_per_mol": 93.0}
{"bond": "C-H", "radicals_formed": "CN(C[C](F)F)N=O + [H]", "enthalpy_of_homolysis_kcal_per_mol": 103.5}

### O=C(CS)Nc1cccc(Cc2ccccc2)c1

{"bond": "C-C", "radicals_formed": "O=[C]Nc1cccc(Cc2ccccc2)c1 + [CH2]S", "enthalpy_of_homolysis_kcal_per_mol": 81.7}
{"bond": "C-S", "radicals_formed": "[CH2]C(=O)Nc1cccc(Cc2ccccc2)c1 + [SH]", "enthalpy_of_homolysis_kcal_per_mol": 71.4}
{"bond": "C-N", "radicals_formed": "O=[C]CS + [NH]c1cccc(Cc2ccccc2)c1", "enthalpy_of_homolysis_kcal_per_mol": 85.0}
{"bond": "C-N", "radicals_formed": "[NH]C(=O)CS + [c]1cccc(Cc2ccccc2)c1", "enthalpy_of_homolysis_kcal_per_mol": 112.2}
{"bond": "C-C", "radicals_formed": "O=C(CS)Nc1c[c]ccc1 + [CH2]c1ccccc1", "enthalpy_of_homolysis_kcal_per_mol": 90.9}
{"bond": "C-C", "radicals_formed": "[CH2]c1cccc(NC(=O)CS)c1 + [c]1ccccc1", "enthalpy_of_homolysis_kcal_per_mol": 90.9}
{"bond": "C-H", "radicals_formed": "O=C([CH]S)Nc1cccc(Cc2ccccc2)c1 + [H]", "enthalpy_of_homolysis_kcal_per_mol": 85.7}
{"bond": "S-H", "radicals_formed": "O=C(C[S])Nc1cccc(Cc2ccccc2)c1 + [H]", "enthalpy_of_homolysis_kcal_per_mol": 87.0}
{"bond": "N-H", "radicals_formed": "O=C(CS)[N]c1cccc(Cc2ccccc2)c1 + [H]", "enthalpy_of_homolysis_kcal_per_mol": 97.0}
{"bond": "C-H", "radicals_formed": "O=C(CS)Nc1[c]ccc(Cc2ccccc2)c1 + [H]", "enthalpy_of_homolysis_kcal_per_mol": 113.7}
{"bond": "C-H", "radicals_formed": "O=C(CS)Nc1c[c]cc(Cc2ccccc2)c1 + [H]", "enthalpy_of_homolysis_kcal_per_mol": 112.5}
{"bond": "C-H", "radicals_formed": "O=C(CS)Nc1cc[c]c(Cc2ccccc2)c1 + [H]", "enthalpy_of_homolysis_kcal_per_mol": 113.3}
{"bond": "C-H", "radicals_formed": "O=C(CS)Nc1cccc([CH]c2ccccc2)c1 + [H]", "enthalpy_of_homolysis_kcal_per_mol": 82.7}
{"bond": "C-H", "radicals_formed": "O=C(CS)Nc1cccc(Cc2[c]cccc2)c1 + [H]", "enthalpy_of_homolysis_kcal_per_mol": 112.6}
{"bond": "C-H", "radicals_formed": "O=C(CS)Nc1cccc(Cc2c[c]ccc2)c1 + [H]", "enthalpy_of_homolysis_kcal_per_mol": 112.5}
{"bond": "C-H", "radicals_formed": "O=C(CS)Nc1cccc(Cc2cc[c]cc2)c1 + [H]", "enthalpy_of_homolysis_kcal_per_mol": 112.9}
{"bond": "C-H", "radicals_formed": "O=C(CS)Nc1[c]c(Cc2ccccc2)ccc1 + [H]", "enthalpy_of_homolysis_kcal_per_mol": 113.5}